## Computed conformers of C/C(=N\O)c1ncn(C(=O)O)c1C(C)(C)C (gas phase, atoms numbered as in the SMILES, hydrogens last, ±0.4 kJ/mol)

conformer: shape | ΔE (kJ/mol)
- 1: C2-N3-O4-H20 177°; C1-C2-C5-N6 -53°; C7-N8-C9-O10 -154°; N8-C9-O11-H22 -176°; N8-C12-C13-C14 156° | 0.00
- 2: C2-N3-O4-H20 -176°; C1-C2-C5-N6 49°; C7-N8-C9-O10 -34°; N8-C9-O11-H22 -180°; N8-C12-C13-C14 -146° | 7.51